Bond lengths and angles (calculated, gas phase, atoms numbered as in the SMILES, hydrogens last)

C[C@@H]1[C@@H]2[C@H](OC(F)(F)F)c3nncnc3[C@]2([N+](=O)[O-])C[C@H]1C(F)F

bond: length (Å)
C1-C2: 1.531
C2-C3: 1.545
C3-C4: 1.543
C4-O5: 1.428
O5-C6: 1.343
C6-F7: 1.332
C6-F8: 1.317
C6-F9: 1.341
C4-C10: 1.501
C10:N11: 1.317
N11:N12: 1.340
N12:C13: 1.330
C13:N14: 1.347
N14:C15: 1.312
C15-C16: 1.510
C16-N17: 1.524
N17=O18: 1.212
N17-O19: 1.224
C16-C20: 1.528
C20-C21: 1.538
C21-C22: 1.510
C22-F23: 1.365
C22-F24: 1.357
C21-C2: 1.541
C16-C3: 1.550
C15:C10: 1.395

angle: value (degrees)
C1-C2-C3: 116.0
C1-C2-C21: 108.4
C3-C2-C21: 102.6
C2-C3-C4: 117.8
C2-C3-C16: 102.7
C4-C3-C16: 106.2
C3-C4-O5: 114.7
C3-C4-C10: 102.9
O5-C4-C10: 111.1
C4-O5-C6: 114.9
O5-C6-F7: 112.7
O5-C6-F8: 108.1
O5-C6-F9: 112.0
F7-C6-F8: 108.8

C[C@@H]1[C@@H]2[C@@H](C[C@H]1C(F)F)CN(C)[C@H]2C=O

bond: length (Å)
C1-C2: 1.519
C2-C3: 1.517
C3-C4: 1.517
C4-C5: 1.519
C5-C6: 1.560
C6-C7: 1.504
C7-F8: 1.365
C7-F9: 1.361
C4-C10: 1.516
C10-N11: 1.488
N11-C12: 1.449
N11-C13: 1.468
C13-C14: 1.506
C14=O15: 1.207
C6-C2: 1.562
C13-C3: 1.519

angle: value (degrees)
C1-C2-C3: 115.6
C1-C2-C6: 113.6
C3-C2-C6: 101.1
C2-C3-C4: 103.3
C2-C3-C13: 126.4
C4-C3-C13: 100.9
C3-C4-C5: 102.3
C3-C4-C10: 102.0
C5-C4-C10: 126.9
C4-C5-C6: 102.4
C5-C6-C7: 112.3
C5-C6-C2: 107.5
C7-C6-C2: 111.1
C6-C7-F8: 110.6

C[C@@H]1[C@@H]([C@@H](O)C#N)NC[C@@H]2CN[C@H](O)[C@@H]21

bond: length (Å)
C1-C2: 1.525
C2-C3: 1.530
C3-C4: 1.535
C4-O5: 1.404
C4-C6: 1.484
C6#N7: 1.157
C3-N8: 1.464
N8-C9: 1.461
C9-C10: 1.522
C10-C11: 1.539
C11-N12: 1.471
N12-C13: 1.433
C13-O14: 1.437
C13-C15: 1.525
C15-C2: 1.531
C15-C10: 1.538

angle: value (degrees)
C1-C2-C3: 112.4
C1-C2-C15: 111.1
C3-C2-C15: 113.1
C2-C3-C4: 110.6
C2-C3-N8: 109.6
C4-C3-N8: 105.9
C3-C4-O5: 111.6
C3-C4-C6: 108.6
O5-C4-C6: 110.8
C4-C6-N7: 177.0
C3-N8-C9: 112.1
N8-C9-C10: 110.7
C9-C10-C11: 111.0
C9-C10-C15: 111.8

C[C@@H]1[C@@H]([C@@H](O)C#N)NC[C@@H]2CN[C@H](O)[C@H]21

bond: length (Å)
C1-C2: 1.524
C2-C3: 1.538
C3-C4: 1.535
C4-O5: 1.403
C4-C6: 1.483
C6#N7: 1.157
C3-N8: 1.466
N8-C9: 1.465
C9-C10: 1.508
C10-C11: 1.522
C11-N12: 1.477
N12-C13: 1.460
C13-O14: 1.410
C13-C15: 1.525
C15-C2: 1.519
C15-C10: 1.520

angle: value (degrees)
C1-C2-C3: 111.5
C1-C2-C15: 112.4
C3-C2-C15: 107.4
C2-C3-C4: 111.2
C2-C3-N8: 111.8
C4-C3-N8: 105.6
C3-C4-O5: 111.4
C3-C4-C6: 108.8
O5-C4-C6: 111.0
C4-C6-N7: 176.7
C3-N8-C9: 114.7
N8-C9-C10: 107.7
C9-C10-C11: 119.3
C9-C10-C15: 110.0

C[C@@H]1[C@@H]([C@@H](O)C#N)NC[C@H]2CN[C@H](O)[C@@H]21

bond: length (Å)
C1-C2: 1.526
C2-C3: 1.543
C3-C4: 1.544
C4-O5: 1.416
C4-C6: 1.474
C6#N7: 1.157
C3-N8: 1.454
N8-C9: 1.461
C9-C10: 1.513
C10-C11: 1.522
C11-N12: 1.481
N12-C13: 1.457
C13-O14: 1.417
C13-C15: 1.525
C15-C2: 1.530
C15-C10: 1.525

angle: value (degrees)
C1-C2-C3: 109.1
C1-C2-C15: 115.8
C3-C2-C15: 107.3
C2-C3-C4: 113.1
C2-C3-N8: 110.9
C4-C3-N8: 111.9
C3-C4-O5: 106.6
C3-C4-C6: 110.7
O5-C4-C6: 110.8
C4-C6-N7: 179.5
C3-N8-C9: 115.2
N8-C9-C10: 107.9
C9-C10-C11: 117.4
C9-C10-C15: 109.7

C[C@@H]1[C@@H]([C@@H](O)c2cnon2)[C@@]1(C=O)S(N)(=O)=O

bond: length (Å)
C1-C2: 1.504
C2-C3: 1.483
C3-C4: 1.522
C4-O5: 1.406
C4-C6: 1.503
C6:C7: 1.424
C7:N8: 1.299
N8:O9: 1.368
O9:N10: 1.374
C3-C11: 1.521
C11-C12: 1.500
C12=O13: 1.207
C11-S14: 1.754
S14-N15: 1.630
S14=O16: 1.437
S14=O17: 1.426
C11-C2: 1.533
N10:C6: 1.301

angle: value (degrees)
C1-C2-C3: 123.2
C1-C2-C11: 121.4
C3-C2-C11: 60.5
C2-C3-C4: 121.2
C2-C3-C11: 61.4
C4-C3-C11: 128.6
C3-C4-O5: 115.9
C3-C4-C6: 114.3
O5-C4-C6: 109.8
C4-C6-C7: 126.8
C4-C6-N10: 125.1
C7-C6-N10: 108.1
C6-C7-N8: 109.2
C7-N8-O9: 105.7